**Reaction thermochemistry, calculated (gas phase, 298.15 K, ±0.019 to 0.04 eV)**

reaction                                                                                                  type                                  ΔH (eV)
CC=CC(=O)CCC + water (O) = CC=CC(O)(O)CCC                                                                 hydration of the carbonyl group       -0.090
COP(=O)(CC1CCC1)OC + methane (C) = methylcyclobutane (CC1CCC1) + COP(C)(=O)OC                             exchange of groups with methane       0.080
N#CCC(O)Cl = N#CC=CCl + water (O)                                                                         loss of water                         0.574
CC(C)CO[N+](=O)[O-] + water (O) = CC(C)CO + nitric acid (O[N+](=O)[O-])                                   hydrolysis of the nitrate             0.289
C#Cc1ccnnc1C=O + hydrogen ([H][H]) = C=Cc1ccnnc1C=O                                                       hydrogenation of the C#C bond to C=C  -1.882
C#CCN(C)C(=O)CC(=O)O + chlorine (ClCl) = C#CCN(C)C(=O)C(Cl)C(=O)O + hydrogen chloride (Cl)                chlorination of a saturated carbon    -0.967
CN=CCc1ccccc1 + chlorine (ClCl) = CN=CCc1ccc(Cl)cc1 + hydrogen chloride (Cl)                              chlorination of the aromatic ring     -1.276
COC12CCCCCC1CC(S(N)(=O)=O)C2 + chlorine (ClCl) = COC12CC(S(N)(=O)=O)CC1CCCCC2Cl + hydrogen chloride (Cl)  chlorination of a saturated carbon    -1.151